**Enthalpies of homolysis, computed (gas phase, 298.15 K, some bonds left out, machine-learned potential, ±0.5 kcal/mol)**

COC(CCCl)(OC)S(C)(=O)=O

bond	radicals formed	enthalpy of homolysis (kcal/mol)
C-H	[CH2]S(=O)(=O)C(CCCl)(OC)OC + [H]	105.2
C-H	[CH2]OC(CCCl)(OC)S(C)(=O)=O + [H]	98.0
C-H	COC([CH]CCl)(OC)S(C)(=O)=O + [H]	97.8
C-H	COC(C[CH]Cl)(OC)S(C)(=O)=O + [H]	97.7
C-C	[CH2]C(OC)(OC)S(C)(=O)=O + [CH2]Cl	88.9
C-O	C[O] + CO[C](CCCl)S(C)(=O)=O	85.3
C-C	CO[C](OC)S(C)(=O)=O + [CH2]CCl	84.9
C-Cl	[CH2]CC(OC)(OC)S(C)(=O)=O + [Cl]	84.5
C-S	COC(CCCl)(OC)[S](=O)=O + [CH3]	65.3
C-S	CO[C](CCCl)OC + C[S](=O)=O	63.3

COC(CCCl)OC

bond	radicals formed	enthalpy of homolysis (kcal/mol)
C-H	COC([CH]CCl)OC + [H]	99.6
C-H	COC(C[CH]Cl)OC + [H]	97.8
C-H	CO[C](CCCl)OC + [H]	96.5
C-H	[CH2]OC(CCCl)OC + [H]	96.0
C-C	[CH2]C(OC)OC + [CH2]Cl	89.9
C-C	CO[CH]OC + [CH2]CCl	88.7
C-O	C[O] + CO[CH]CCCl	88.5
C-Cl	[CH2]CC(OC)OC + [Cl]	84.7
C-O	[CH3] + COC([O])CCCl	82.1

COC(CCF)(OC)c1ccccc1

bond	radicals formed	enthalpy of homolysis (kcal/mol)
C-H	COC(CCF)(OC)c1[c]cccc1 + [H]	113.0
C-H	COC(CCF)(OC)c1cc[c]cc1 + [H]	112.9
C-H	COC(CCF)(OC)c1c[c]ccc1 + [H]	112.6
C-F	[CH2]CC(OC)(OC)c1ccccc1 + [F]	112.3
C-C	CO[C](CCF)OC + [c]1ccccc1	100.4
C-H	COC([CH]CF)(OC)c1ccccc1 + [H]	100.3
C-H	COC(C[CH]F)(OC)c1ccccc1 + [H]	99.6
C-H	[CH2]OC(CCF)(OC)c1ccccc1 + [H]	96.5
C-C	[CH2]C(OC)(OC)c1ccccc1 + [CH2]F	92.8
C-O	[CH3] + COC([O])(CCF)c1ccccc1	84.3
C-O	C[O] + CO[C](CCF)c1ccccc1	80.2
C-C	CO[C](OC)c1ccccc1 + [CH2]CF	80.1